# Calculated geometry and vibrations of C=CCN(N)C(=O)O, C4H8N2O2 (isolated molecules, Å, at the energy minimum)

Vibrational wavenumbers, cm⁻¹: 58, 84, 122, 200, 295, 354, 409, 426, 439, 561, 594, 702, 754, 786, 829, 925, 950, 956, 979, 1032, 1106, 1177, 1236, 1254, 1313, 1328, 1362, 1378, 1450, 1462, 1482, 1690, 1693, 1830, 3062, 3139, 3142, 3164, 3236, 3445, 3554, 3634
Zero-point energy: 344 kJ/mol
Entropy at 298.15 K (vibrations below 60 cm^-1 counted as 60): 376.6 J/(mol K)
Rotational constants (GHz): 3.715, 1.404, 1.173

16
C=CCN(N)C(=O)O
C 1.343 0.934 1.825
C 0.871 -0.136 1.188
C 0.974 -0.332 -0.294
N -0.337 -0.244 -0.931
N -1.015 0.987 -0.861
C -1.137 -1.382 -0.928
O -0.697 -2.485 -0.737
O -2.423 -1.142 -1.200
H 1.234 1.052 2.893
H 1.876 1.712 1.291
H 0.345 -0.912 1.734
H 1.615 0.430 -0.738
H 1.371 -1.314 -0.534
H -0.601 1.622 -1.530
H -0.906 1.386 0.068
H -2.512 -0.175 -1.246